**Computed electron affinities of radicals (gas phase, 298.15 K, ±2 kJ/mol)**

| radical | anion | electron affinity (kJ/mol) |
| --- | --- | --- |
| O=C([CH]c1ccccc1)OCS | O=C([CH-]c1ccccc1)OCS | 216.4 |
| O=C(Cc1ccccc1)OC[S] | O=C(Cc1ccccc1)OC[S-] | 248.8 |
| O=C([CH]c1ccccc1)OC[N+](=O)[O-] | O=C([CH-]c1ccccc1)OC[N+](=O)[O-] | 244.2 |